Conformers of CS[C@@H]1CCC[C@@H](O)C1, calculated (isolated molecules, atoms numbered as in the SMILES, hydrogens last, ±0.1 kcal/mol)

| conformer | shape | relative energy (kcal/mol) |
| --- | --- | --- |
| 1 | C1-S2-C3-C4 -167°; C6-C7-O8-H21 -58°; S2 on C3 equatorial; O8 on C7 axial | 0.00 |
| 2 | C1-S2-C3-C4 59°; C6-C7-O8-H21 -179°; S2 on C3 equatorial; O8 on C7 axial | 0.49 |
| 3 | C1-S2-C3-C4 -165°; C6-C7-O8-H21 -51° | 5.33 |
| 4 | C1-S2-C3-C4 -72°; C6-C7-O8-H21 -180° | 5.36 |
| 5 | C1-S2-C3-C4 71°; C6-C7-O8-H21 -175° | 5.96 |